# Computed vibrations (isolated molecules, harmonic)

## C#CCCc1cccc(S(C)(=O)=O)c1, C11H12O2S

Frequencies (harmonic, cm-1): 22, 30, 55, 106, 126, 149, 183, 217, 262, 278, 306, 314, 330, 360, 434, 440, 484, 513, 540, 544, 623, 644, 653, 692, 709, 774, 811, 837, 844, 917, 945, 965, 975, 981, 1002, 1005, 1016, 1045, 1108, 1120, 1183, 1184, 1191, 1241, 1250, 1321, 1340, 1350, 1356, 1377, 1378, 1458, 1462, 1465, 1482, 1497, 1516, 1628, 1649, 2175, 3046, 3054, 3058, 3090, 3108, 3165, 3171, 3174, 3197, 3198, 3214, 3461
Zero-point energy: 128.4 kcal/mol
Entropy at 298.15 K (vibrations below 60 cm^-1 counted as 60): 490.0 J/(mol K)
Rotational constants (GHz): 0.972, 0.432, 0.343

## CC(C)(C)N[C@](N)(NO)ONc1ncon1, C7H16N6O3

Frequencies (harmonic, cm-1): 30, 44, 63, 77, 95, 134, 167, 226, 243, 256, 263, 271, 286, 315, 329, 333, 368, 382, 399, 413, 448, 467, 489, 550, 591, 605, 630, 661, 683, 744, 774, 784, 817, 844, 866, 914, 918, 932, 941, 943, 958, 964, 973, 1041, 1048, 1052, 1060, 1097, 1128, 1145, 1169, 1253, 1267, 1280, 1291, 1307, 1349, 1382, 1398, 1402, 1426, 1456, 1473, 1483, 1485, 1492, 1496, 1504, 1512, 1531, 1538, 1561, 1642, 1659, 3030, 3033, 3037, 3102, 3109, 3113, 3125, 3127, 3145, 3274, 3499, 3500, 3541, 3564, 3566, 3588
Zero-point energy: 166.5 kcal/mol
Entropy at 298.15 K (vibrations below 60 cm^-1 counted as 60): 531.0 J/(mol K)
Rotational constants (GHz): 1.075, 0.285, 0.251

## Fc1nnno1, CFN3O

Frequencies (harmonic, cm-1): 325, 422, 677, 678, 726, 752, 986, 1042, 1136, 1418, 1450, 1657
Zero-point energy: 16.1 kcal/mol
Entropy at 298.15 K (vibrations below 60 cm^-1 counted as 60): 286.2 J/(mol K)
Rotational constants (GHz): 10.688, 3.953, 2.886

## CC(C)CNC(=O)C[C@H]1CO1, C8H15NO2

Frequencies (harmonic, cm-1): 21, 50, 67, 75, 107, 173, 224, 241, 273, 289, 305, 351, 381, 416, 452, 502, 555, 668, 732, 791, 836, 845, 877, 931, 937, 947, 966, 973, 991, 1092, 1107, 1131, 1162, 1163, 1177, 1193, 1206, 1239, 1286, 1301, 1304, 1322, 1344, 1383, 1402, 1411, 1425, 1449, 1468, 1477, 1496, 1502, 1511, 1519, 1533, 1576, 1744, 3022, 3026, 3039, 3051, 3058, 3095, 3100, 3109, 3110, 3116, 3119, 3126, 3144, 3216, 3617
Zero-point energy: 142.7 kcal/mol
Entropy at 298.15 K (vibrations below 60 cm^-1 counted as 60): 463.2 J/(mol K)
Rotational constants (GHz): 1.889, 0.605, 0.501

## CC(=O)CC(=N)OCN(C)C, C7H14N2O2

Frequencies (harmonic, cm-1): 20, 27, 53, 60, 119, 124, 145, 219, 236, 241, 258, 327, 393, 426, 454, 494, 528, 556, 608, 716, 821, 856, 864, 888, 930, 956, 1038, 1044, 1057, 1078, 1109, 1122, 1124, 1160, 1194, 1238, 1259, 1295, 1357, 1360, 1370, 1400, 1435, 1445, 1469, 1471, 1478, 1485, 1489, 1502, 1509, 1514, 1531, 1698, 1777, 2982, 2991, 3046, 3075, 3079, 3081, 3084, 3117, 3124, 3127, 3142, 3148, 3168, 3521
Zero-point energy: 134.4 kcal/mol
Entropy at 298.15 K (vibrations below 60 cm^-1 counted as 60): 477.1 J/(mol K)
Rotational constants (GHz): 1.994, 0.574, 0.503

## CC(C)(C)[C@H]1COC(=O)[C@@H]1CO, C9H16O3

Frequencies (harmonic, cm-1): 34, 65, 119, 154, 196, 204, 226, 265, 272, 296, 309, 330, 336, 387, 395, 443, 515, 551, 573, 604, 683, 722, 794, 822, 913, 950, 953, 960, 987, 1006, 1028, 1041, 1074, 1084, 1104, 1121, 1141, 1205, 1213, 1231, 1246, 1264, 1270, 1299, 1326, 1363, 1373, 1386, 1404, 1408, 1419, 1436, 1461, 1490, 1491, 1496, 1514, 1517, 1523, 1528, 1535, 1817, 2991, 3010, 3025, 3028, 3038, 3063, 3075, 3101, 3103, 3106, 3110, 3112, 3118, 3124, 3139, 3743
Zero-point energy: 154.1 kcal/mol
Entropy at 298.15 K (vibrations below 60 cm^-1 counted as 60): 455.5 J/(mol K)
Rotational constants (GHz): 1.399, 0.701, 0.537